Enthalpies of isomers of C5H6Cl2 (computed, isolated molecules, 298.15 K, machine-learned potential, ±0.007 eV)

isomer: relative enthalpy (eV)
- Cl/C=C/[C@@H]1C[C@@H]1Cl: 0.084
- Cl/C=C\[C@@H]1C[C@H]1Cl: 0.059
- Cl/C=C/[C@@H]1C[C@H]1Cl: 0.042
- Cl/C=C\[C@@H]1C[C@@H]1Cl: 0.000